## Bonds broken and formed (computed, isolated molecules, 298.15 K, bond dissociation enthalpies in kJ/mol, from a machine-learned potential, ±3 kJ/mol)

COC(=O)C1CC(C(=O)O)C(=O)O1 + OO → COC(=O)O + O=C(O)C1CC(O)OC1=O
Broken: C-C in COC(=O)C1CC(C(=O)O)C(=O)O1 377.1, O-O in OO 209.5
Formed: C-O in COC(=O)O 468.3, C-O in O=C(O)C1CC(O)OC1=O 426.8
ΔH = 586.6 - 895.1 = -308.5 kJ/mol